Computed electron affinities of radicals (isolated molecules, 298.15 K, ±2 kJ/mol)

radical	anion	electron affinity (kJ/mol)
C=CCCC(=N)O[CH]C(=O)O	C=CCCC(=N)O[CH-]C(=O)O	190
CC#CCOC(=N)[CH]C(N)=O	CC#CCOC(=N)[CH-]C(N)=O	231
CC#CCOC(=N)CC([NH])=O	CC#CCOC(=N)CC([NH-])=O	322
C=CCCC(=N)OCC([O])=O	C=CCCC(=N)OCC(=O)[O-]	366